Reaction thermochemistry, calculated (gas phase, 298.15 K, machine-learned potential, ±0.5 kcal/mol)

reaction	type	ΔH (kcal/mol)	ΔG (kcal/mol)	log10 K
OC=CB(O)O + O = OB(O)CC(O)O	addition of water to the C=C bond	-10.6	0.4	-0.3
OC=CCl + [H][H] = OCCCl	hydrogenation of the C=C bond	-25.6	-17.1	12.5
OC=COC(F)(F)F + BrBr = OC(Br)C(Br)OC(F)(F)F	addition of bromine to the C=C bond	-24.3	-12.6	9.3
OC=C[SiH3] + Br = OC(Br)C[SiH3]	addition of hydrogen bromide to the C=C bond	-14.0	-3.6	2.7
C#CC=COCC=C + [H][H] = C#CCCOCC=C	hydrogenation of the C=C bond	-23.3	-15.5	11.3
C#CC=COCCC#N + ClCl = C#CC=COC(Cl)CC#N + Cl	chlorination of a saturated carbon	-29.5	-28.5	20.9